Calculated positions (Å) and forces (eV/Å, ±0.009), a distorted molecule. Atoms in the order of the SMILES, hydrogens last

CO/C(C)=N\CCF

Energy above the relaxed shape: 0.529 eV

Positions:
C1 0.761 1.512 1.988
O2 0.009 0.725 1.074
C3 0.636 0.170 0.001
C4 2.097 0.426 -0.195
N5 -0.015 -0.545 -0.816
C6 -1.432 -0.737 -0.549
C7 -1.984 -1.615 -1.645
F8 -3.340 -1.829 -1.428
H9 0.052 1.847 2.737
H10 1.203 2.378 1.499
H11 1.540 0.925 2.471
H12 2.297 1.490 -0.317
H13 2.679 0.073 0.655
H14 2.410 -0.101 -1.089
H15 -1.966 0.216 -0.535
H16 -1.593 -1.210 0.421
H17 -1.868 -1.141 -2.618
H18 -1.387 -2.778 -1.656

Forces:
C1 0.006 -0.013 -0.015
O2 -0.011 0.001 0.010
C3 0.033 0.038 0.020
C4 -0.018 -0.012 0.020
N5 -0.054 0.001 -0.023
C6 0.153 -0.237 0.028
C7 1.292 -3.100 0.083
F8 0.313 -0.019 -0.050
H9 -0.012 0.010 0.009
H10 0.001 0.003 0.003
H11 0.008 -0.002 0.000
H12 0.005 0.006 0.000
H13 -0.004 0.003 -0.012
H14 0.006 -0.004 -0.007
H15 -0.029 0.002 -0.043
H16 -0.009 0.010 0.004
H17 0.074 -0.211 -0.030
H18 -1.754 3.525 0.003